# Bond dissociation enthalpies, computed (isolated molecules, 298.15 K, some bonds left out, ±0.5 kcal/mol)

## O=C(O)C1CN(Cl)CCO1

bond	radicals formed	bond dissociation enthalpy (kcal/mol)
Cl-N	O=C(O)C1C[N]CCO1 + [Cl]	58.4
C-C	O=[C]O + ClN1C[CH]OCC1	88.1
C-H	O=C(O)C1CN(Cl)C[CH]O1 + [H]	98.6
C-O	O=[C]C1CN(Cl)CCO1 + [OH]	109.3
O-H	[O]C(=O)C1CN(Cl)CCO1 + [H]	111.2

## O=C(O)C1CN(F)CCO1

bond	radicals formed	bond dissociation enthalpy (kcal/mol)
F-N	O=C(O)C1C[N]CCO1 + [F]	70.9
C-C	O=[C]O + FN1C[CH]OCC1	87.7
C-H	O=C(O)C1CN(F)[CH]CO1 + [H]	97.5
C-H	O=C(O)C1[CH]N(F)CCO1 + [H]	97.7
C-H	O=C(O)C1CN(F)C[CH]O1 + [H]	99.3
C-O	O=[C]C1CN(F)CCO1 + [OH]	109.6
O-H	[O]C(=O)C1CN(F)CCO1 + [H]	111.6

## O=C(O)C1CN(O)CCO1

bond	radicals formed	bond dissociation enthalpy (kcal/mol)
N-O	O=C(O)C1C[N]CCO1 + [OH]	63.5
O-H	[O]N1CCOC(C(=O)O)C1 + [H]	77.0
C-C	O=[C]O + ON1C[CH]OCC1	88.5
C-H	O=C(O)C1CN(O)[CH]CO1 + [H]	96.3
C-H	O=C(O)C1[CH]N(O)CCO1 + [H]	96.6
C-H	O=C(O)C1CN(O)C[CH]O1 + [H]	100.5
C-O	O=[C]C1CN(O)CCO1 + [OH]	109.3
O-H	[O]C(=O)C1CN(O)CCO1 + [H]	111.6

## O=C(O)C1CN(S)CCO1

bond	radicals formed	bond dissociation enthalpy (kcal/mol)
N-S	O=C(O)C1C[N]CCO1 + [SH]	61.9
S-H	O=C(O)C1CN([S])CCO1 + [H]	70.7
C-C	O=[C]O + SN1C[CH]OCC1	87.4
C-H	O=C(O)C1CN(S)[CH]CO1 + [H]	95.5
C-H	O=C(O)C1[CH]N(S)CCO1 + [H]	95.6
C-H	O=C(O)C1CN(S)C[CH]O1 + [H]	97.5
C-O	O=[C]C1CN(S)CCO1 + [OH]	108.2
O-H	[O]C(=O)C1CN(S)CCO1 + [H]	110.1

## O=C(O)C1CNCCO1

bond	radicals formed	bond dissociation enthalpy (kcal/mol)
C-C	O=[C]O + [CH]1CNCCO1	88.8
C-H	O=C(O)C1[CH]NCCO1 + [H]	93.5
N-H	O=C(O)C1C[N]CCO1 + [H]	95.4
C-H	O=C(O)C1CNC[CH]O1 + [H]	97.8
C-O	O=[C]C1CNCCO1 + [OH]	108.7
O-H	[O]C(=O)C1CNCCO1 + [H]	110.3

## O=C(O)N1CCOC(Br)C1

bond	radicals formed	bond dissociation enthalpy (kcal/mol)
C-Br	O=C(O)N1C[CH]OCC1 + [Br]	70.6
C-H	O=C(O)N1[CH]COC(Br)C1 + [H]	95.3
C-N	O=[C]O + BrC1C[N]CCO1	97.5
C-H	O=C(O)N1CCO[C](Br)C1 + [H]	98.6
C-H	O=C(O)N1C[CH]OC(Br)C1 + [H]	99.2
C-O	O=[C]N1CCOC(Br)C1 + [OH]	108.6
O-H	[O]C(=O)N1CCOC(Br)C1 + [H]	109.3

## O=C(O)N1CCOC(C(F)(F)F)C1

bond	radicals formed	bond dissociation enthalpy (kcal/mol)
C-H	O=C(O)N1[CH]COC(C(F)(F)F)C1 + [H]	95.1
C-C	O=C(O)N1C[CH]OCC1 + F[C](F)F	95.3
C-H	O=C(O)N1[CH]C(C(F)(F)F)OCC1 + [H]	95.4
C-N	O=[C]O + FC(F)(F)C1C[N]CCO1	96.5
C-H	O=C(O)N1CCO[C](C(F)(F)F)C1 + [H]	96.8
C-H	O=C(O)N1C[CH]OC(C(F)(F)F)C1 + [H]	98.2
C-O	O=[C]N1CCOC(C(F)(F)F)C1 + [OH]	108.5
O-H	[O]C(=O)N1CCOC(C(F)(F)F)C1 + [H]	109.2
C-F	O=C(O)N1CCOC([C](F)F)C1 + [F]	127.2

## O=C(O)N1CCOC(C2CC2)C1

bond	radicals formed	bond dissociation enthalpy (kcal/mol)
C-H	O=C(O)N1[CH]C(C2CC2)OCC1 + [H]	94.6
C-H	O=C(O)N1[CH]COC(C2CC2)C1 + [H]	94.6
C-H	O=C(O)N1CCO[C](C2CC2)C1 + [H]	94.8
C-N	O=[C]O + C1COC(C2CC2)C[N]1	96.7
C-H	O=C(O)N1C[CH]OC(C2CC2)C1 + [H]	97.2
C-C	O=C(O)N1C[CH]OCC1 + [CH]1CC1	98.6
C-H	O=C(O)N1CCOC([C]2CC2)C1 + [H]	107.9
C-O	O=[C]N1CCOC(C2CC2)C1 + [OH]	108.0
O-H	[O]C(=O)N1CCOC(C2CC2)C1 + [H]	108.2
C-H	O=C(O)N1CCOC(C2[CH]C2)C1 + [H]	109.1